## Bonds broken and formed (computed, isolated molecules, 298.15 K, bond dissociation enthalpies in kJ/mol, machine-learned potential, ±2 kJ/mol)

N#CCOC(=O)C(O)C=O + CCl → CC=O + N#CCOC(=O)C(O)Cl
Broken: C-C in N#CCOC(=O)C(O)C=O 273.0, C-Cl in CCl 349.7
Formed: C-C in CC=O 353.0, C-Cl in N#CCOC(=O)C(O)Cl 285.3
ΔH = 622.7 - 638.3 = -15.6 kJ/mol

CC(C)c1nccc(O)n1 + Cl → CC(CCl)c1nccc(O)n1 + [H][H]
Broken: C-H in CC(C)c1nccc(O)n1 428.6, Cl-H in Cl 431.1
Formed: C-Cl in CC(CCl)c1nccc(O)n1 360.6, H-H in [H][H] 435.4
ΔH = 859.7 - 796.0 = 63.7 kJ/mol

C=CC(O)CC(=O)O + O → O=C(O)O + C=CC(C)O
Broken: C-C in C=CC(O)CC(=O)O 397.8, O-H in O 496.4
Formed: C-O in O=C(O)O 465.2, C-H in C=CC(C)O 430.6
ΔH = 894.2 - 895.8 = -1.6 kJ/mol